## Isomers, calculated (gas phase, 298.15 K)

### C18H25NO2S (±0.9 kcal/mol)

| isomer | enthalpy above the lowest of these (kcal/mol) |
| --- | --- |
| CCO[C@H](Cc1cc2ccccc2[nH]1)[C@H]1SCC[C@@H]1[C@@H](C)O | 0.0 |
| c1cc2c(o1)C[C@H](C[C@H]1CC[C@]34CCCO[C@H]3CC[C@@H]4S1)N2 | 32.2 |

### C6H13NO4S (±0.5 kcal/mol)

| isomer | enthalpy above the lowest of these (kcal/mol) |
| --- | --- |
| C[C@H](CCC(N)=O)OS(C)(=O)=O | 0.0 |
| CC(=O)C[C@](N)(O)CS(C)(=O)=O | 16.1 |
| CC(=O)O[C@H](CN)CS(C)(=O)=O | 16.4 |
| CC(=O)N[C@H](O)[C@H](O)C[S@](C)=O | 17.2 |
| CC(=O)NC[C@H](O)[C@H](O)[S@@](C)=O | 18.5 |
| CN(CS(C)(=O)=O)C(=O)CCO | 21.8 |
| CN(CCO)C(=O)CS(C)(=O)=O | 22.2 |
| CS(=O)(=O)CC(=O)C[C@H](O)CN | 25.7 |
| COCN(C)C(=O)CS(C)(=O)=O | 31.4 |
| CN(C)[C@H](O)C(=O)CS(C)(=O)=O | 36.3 |
| COCC(=O)N(C)CS(C)(=O)=O | 36.5 |
| CN(C)CC(=O)[C@H](O)S(C)(=O)=O | 41.6 |

### C14H20N4O3 (±0.3 kcal/mol)

| isomer | enthalpy above the lowest of these (kcal/mol) |
| --- | --- |
| O=C(N[C@H](O)c1nc2c(o1)NCC2)[C@@H]1[C@H]2CCCCN[C@H]21 | 0.0 |
| O=C(N[C@H](O)c1nc2c(o1)NCC2)[C@H]1[C@H]2CCCCN[C@H]21 | 0.1 |
| O=C(N[C@H](O)c1nc2c(o1)NCC2)[C@H]1[C@@H]2CCCCN[C@H]21 | 11.5 |
| O=C(N[C@H](O)c1nc2c(o1)NCC2)[C@H]1[C@H]2CCCCN[C@@H]21 | 12.6 |

### C11H16BN5O3S (±0.3 kcal/mol)

| isomer | enthalpy above the lowest of these (kcal/mol) |
| --- | --- |
| C[C@](N)(CC(=O)[C@H]1CN[C@H](B(O)O)C1)c1nnc(C#N)s1 | 0.0 |
| C[C@](N)(CC(=O)[C@H]1CN[C@@H](B(O)O)C1)c1nnc(C#N)s1 | 2.6 |
| C[C@](N)(CC(=O)[C@@H]1CN[C@H](B(O)O)C1)c1nnc(C#N)s1 | 2.7 |
| C[C@](N)(CC(=O)[C@@H]1CN[C@@H](B(O)O)C1)c1nnc(C#N)s1 | 3.6 |